Calculated vibrations (isolated molecules, harmonic)

**C#C[C@@H]1CO[C@H](OC)[C@@]1(CCO)Nc1cccc(OC)c1, C16H21NO4**

Vibrational wavenumbers, cm⁻¹: 32, 44, 48, 65, 68, 96, 104, 125, 135, 153, 169, 186, 212, 219, 236, 252, 265, 270, 292, 308, 339, 349, 367, 401, 448, 456, 465, 501, 519, 549, 562, 585, 594, 626, 647, 651, 652, 683, 704, 711, 755, 788, 834, 855, 868, 881, 941, 977, 979, 987, 995, 1005, 1011, 1028, 1063, 1067, 1082, 1089, 1097, 1107, 1126, 1142, 1152, 1177, 1179, 1188, 1190, 1214, 1230, 1236, 1247, 1258, 1292, 1307, 1317, 1332, 1339, 1361, 1364, 1373, 1395, 1400, 1407, 1423, 1460, 1473, 1479, 1489, 1498, 1506, 1512, 1520, 1522, 1528, 1531, 1564, 1648, 1653, 2170, 3016, 3019, 3022, 3039, 3055, 3056, 3087, 3089, 3096, 3108, 3126, 3143, 3153, 3155, 3176, 3194, 3217, 3248, 3458, 3567, 3805
Zero-point energy: 924 kJ/mol
Entropy at 298.15 K (vibrations below 60 cm^-1 counted as 60): 620.4 J/(mol K)
Rotational constants (GHz): 0.494, 0.229, 0.190

**C#C[C@@H]1CO[C@@H](SCc2cc(CO)cc(NO)c2)C[C@H](O)C1, C16H21NO4S**

Vibrational wavenumbers, cm⁻¹: 13, 20, 22, 34, 63, 70, 81, 98, 123, 132, 148, 170, 187, 215, 223, 233, 259, 270, 282, 300, 305, 328, 351, 365, 403, 410, 415, 429, 450, 468, 511, 518, 529, 583, 593, 632, 651, 655, 660, 692, 717, 730, 742, 746, 820, 822, 850, 873, 883, 892, 895, 906, 909, 951, 961, 980, 982, 1013, 1022, 1035, 1054, 1058, 1073, 1087, 1117, 1144, 1166, 1174, 1184, 1191, 1204, 1210, 1237, 1261, 1263, 1295, 1298, 1303, 1331, 1334, 1349, 1355, 1370, 1373, 1387, 1392, 1394, 1407, 1419, 1425, 1447, 1458, 1471, 1477, 1488, 1494, 1514, 1516, 1533, 1653, 1657, 2171, 3026, 3027, 3037, 3038, 3046, 3060, 3066, 3093, 3096, 3100, 3103, 3110, 3123, 3159, 3170, 3219, 3461, 3523, 3784, 3825, 3832
Zero-point energy: 929 kJ/mol
Entropy at 298.15 K (vibrations below 60 cm^-1 counted as 60): 654.3 J/(mol K)
Rotational constants (GHz): 0.398, 0.147, 0.128

**C#C[C@@H]1CO[C@H](SCc2cc(CO)cc(NO)c2)C[C@@H](O)C1, C16H21NO4S**

Vibrational wavenumbers, cm⁻¹: 13, 17, 23, 37, 56, 73, 87, 96, 131, 136, 145, 175, 188, 205, 226, 234, 257, 268, 282, 297, 304, 328, 353, 374, 403, 411, 439, 467, 485, 494, 503, 510, 537, 552, 579, 598, 642, 648, 657, 669, 678, 717, 740, 788, 810, 816, 871, 882, 886, 888, 902, 909, 911, 960, 977, 982, 1010, 1012, 1014, 1034, 1060, 1074, 1082, 1089, 1115, 1142, 1166, 1174, 1181, 1190, 1208, 1215, 1233, 1262, 1283, 1289, 1294, 1308, 1326, 1337, 1344, 1347, 1365, 1377, 1381, 1385, 1394, 1410, 1419, 1423, 1445, 1458, 1471, 1481, 1491, 1494, 1512, 1516, 1534, 1652, 1657, 2172, 3024, 3034, 3040, 3043, 3050, 3066, 3070, 3091, 3092, 3097, 3106, 3110, 3123, 3159, 3168, 3223, 3462, 3526, 3777, 3827, 3831
Zero-point energy: 929 kJ/mol
Entropy at 298.15 K (vibrations below 60 cm^-1 counted as 60): 653.0 J/(mol K)
Rotational constants (GHz): 0.469, 0.126, 0.115

**C#C[C@@H]1COC[C@@H](NN)[C@@]1(F)SC, C8H13FN2OS**

Vibrational wavenumbers, cm⁻¹: 66, 98, 106, 128, 140, 152, 168, 189, 235, 271, 282, 294, 351, 360, 378, 408, 419, 501, 510, 520, 572, 651, 660, 694, 735, 741, 753, 913, 918, 944, 968, 978, 988, 1015, 1023, 1043, 1094, 1121, 1145, 1168, 1188, 1204, 1259, 1304, 1308, 1322, 1326, 1350, 1355, 1374, 1389, 1419, 1478, 1494, 1497, 1510, 1522, 1690, 2178, 2993, 3026, 3030, 3051, 3077, 3103, 3135, 3140, 3157, 3421, 3463, 3548, 3563
Zero-point energy: 554 kJ/mol
Entropy at 298.15 K (vibrations below 60 cm^-1 counted as 60): 479.9 J/(mol K)
Rotational constants (GHz): 0.833, 0.747, 0.504

**C#C[C@@H]1COC[C@H](NN)[C@]1(F)SC, C8H13FN2OS**

Vibrational wavenumbers, cm⁻¹: 51, 73, 108, 124, 141, 163, 182, 193, 238, 258, 278, 292, 350, 368, 374, 397, 441, 459, 520, 538, 579, 642, 648, 660, 680, 738, 780, 911, 924, 958, 979, 984, 991, 1002, 1047, 1060, 1107, 1115, 1156, 1164, 1184, 1220, 1246, 1291, 1314, 1328, 1335, 1346, 1355, 1391, 1399, 1419, 1474, 1495, 1500, 1511, 1514, 1666, 2174, 3017, 3030, 3042, 3056, 3068, 3128, 3138, 3158, 3186, 3461, 3474, 3496, 3589
Zero-point energy: 554 kJ/mol
Entropy at 298.15 K (vibrations below 60 cm^-1 counted as 60): 482.4 J/(mol K)
Rotational constants (GHz): 0.970, 0.674, 0.501

**C#C[C@@H]1COC[C@@H]1[C@@H](C)[C@@]12CCOC[C@H]1NC[C@@H]1CCOCO[C@H]12, C19H29NO4**

Vibrational wavenumbers, cm⁻¹: 30, 54, 64, 74, 92, 104, 120, 133, 161, 167, 180, 189, 194, 225, 238, 262, 272, 282, 292, 306, 346, 366, 369, 378, 391, 422, 442, 449, 457, 469, 493, 521, 539, 567, 586, 618, 639, 646, 649, 674, 701, 749, 787, 806, 828, 841, 856, 875, 883, 920, 925, 941, 944, 969, 977, 995, 1000, 1007, 1023, 1034, 1045, 1051, 1057, 1073, 1074, 1090, 1107, 1112, 1123, 1126, 1137, 1143, 1155, 1162, 1174, 1175, 1188, 1206, 1210, 1217, 1225, 1234, 1238, 1256, 1266, 1273, 1288, 1300, 1306, 1316, 1320, 1326, 1334, 1347, 1350, 1360, 1364, 1373, 1377, 1384, 1388, 1392, 1402, 1409, 1413, 1416, 1420, 1428, 1432, 1438, 1457, 1480, 1487, 1496, 1498, 1503, 1508, 1510, 1515, 1516, 1524, 1526, 1532, 2165, 2882, 2908, 2948, 2964, 2972, 2984, 2998, 3010, 3016, 3030, 3035, 3048, 3057, 3072, 3073, 3089, 3101, 3104, 3104, 3105, 3108, 3111, 3111, 3114, 3134, 3175, 3193, 3460, 3510
Zero-point energy: 1230 kJ/mol
Entropy at 298.15 K (vibrations below 60 cm^-1 counted as 60): 628.9 J/(mol K)
Rotational constants (GHz): 0.306, 0.235, 0.178